**Geometry (calculated, gas phase, Å, at the energy minimum)**

34
C14H16O4
H 2.6951 1.9521 0.0064
H -5.7754 -0.3152 -0.5163
C 3.3778 1.3742 -0.6049
C -2.4340 0.7317 1.3857
H 2.3020 1.3711 -2.4565
C -1.1841 0.1426 1.3784
H 0.2961 -2.5648 2.1754
H -2.7229 1.4294 2.1583
H 0.5395 -2.2207 -0.3494
H 2.8068 -0.8215 1.8758
C -1.7483 -1.0568 -0.6189
O -4.5640 1.0401 0.4849
C 2.1067 -1.5116 2.3250
C 0.5434 -1.3909 0.3582
C 4.7891 1.7527 -0.6039
H -5.1566 1.0319 -1.5037
H 5.4028 1.5045 -1.4610
O 1.5184 -0.4279 -0.1005
H 5.1165 2.5968 -0.0118
C -3.3594 0.4197 0.3854
C -3.0172 -0.4768 -0.6217
O 1.1634 -1.0550 -2.2363
H -6.3995 1.3301 -0.2695
O 4.3303 0.6277 0.1522
C 2.7743 0.6606 -1.7760
H 2.3446 -1.9174 3.2975
C 0.9839 -1.8707 1.7070
C -0.8259 -0.7629 0.3746
C 1.7277 -0.3714 -1.4209
H -0.4742 0.3785 2.1603
H -3.7138 -0.7306 -1.4052
C -5.5196 0.7456 -0.5154
H 3.5499 0.1433 -2.3409
H -1.4733 -1.7384 -1.4126
SMILES: C=C[C@H](OC(=O)C[C@@H]1CO1)c1ccc(OC)cc1

27
C11H12O3S
O -3.7306 1.0901 -1.6569
C -4.3509 1.7614 -0.5565
H 3.3526 -0.1303 -1.6228
C 1.3266 -2.3569 0.8012
O 0.3031 0.6091 -0.4262
H -3.6561 -0.2541 -0.0302
S 2.8180 -0.4610 1.6502
C 1.8616 -2.7997 2.0400
H -1.8445 1.1837 1.1350
H -5.3952 1.5222 -0.4062
O -1.1971 -1.0512 -0.7032
C 1.7562 -1.1040 0.4573
H 3.4174 2.2840 -1.8533
H -4.0808 2.8048 -0.4500
C 2.6830 -1.8688 2.6111
C 2.5458 1.7984 -1.4404
H -1.6786 2.0868 -0.3651
C 2.5074 0.4747 -1.3178
H 3.2206 -1.9399 3.5413
H 1.7151 2.4163 -1.1354
H 0.6387 -2.9201 0.1893
C -0.9360 0.0867 -0.4130
C -1.9387 1.1138 0.0483
C 1.3655 -0.3121 -0.7526
C -3.3367 0.7357 -0.3315
H 0.9849 -1.0112 -1.4979
H 1.6488 -3.7589 2.4853
SMILES: C=C[C@H](OC(=O)C[C@H]1CO1)c1cccs1

26
C9H14O3
H 1.1503 -1.8415 1.4698
C -0.5147 -0.7035 -2.2399
H -0.6667 -1.4159 -3.0498
O -0.7203 -0.0270 0.5172
H 2.7446 0.7715 1.2531
C 1.4372 -0.8668 1.0894
H 2.2590 -0.8310 -2.1416
H -2.9144 0.5324 1.3996
C -0.8744 1.1852 1.0613
O -0.0340 2.0489 1.0783
H 1.0276 0.6077 -0.3946
C 0.3861 -1.3037 -1.1682
H -1.4884 -0.4307 -1.8394
C -2.2518 1.3547 1.6494
O -4.0296 2.7865 0.9414
C 1.7314 -1.7074 -1.7604
H 1.5842 -2.3961 -2.5911
C 0.5988 -0.3237 -0.0232
H -2.1248 1.3944 2.7347
H -2.1719 3.5255 1.1935
H 2.3726 -2.1898 -1.0249
H -0.0996 -2.1914 -0.7517
H -0.0552 0.1913 -2.6643
C -2.8640 2.6699 1.2237
H 3.0505 -0.6300 2.4223
C 2.4679 -0.2095 1.6155
SMILES: C=C[C@H](OC(=O)CC=O)C(C)C